Computed geometry (isolated molecules, Å, at the energy minimum)

40
C15H18N4O3
N -1.84 -3.76 2.97
H 2.28 1.53 1.07
C 0.39 2.14 -3.08
N 1.23 1.64 -0.73
H 0.58 3.21 -3.11
N -0.67 -0.32 3.67
H 2.47 -2.45 -0.62
O 3.29 -0.50 -1.42
H 0.72 -0.34 1.13
H 0.59 1.75 -4.08
C -1.24 0.35 -2.46
C -1.05 0.26 0.05
H -1.75 -2.77 4.79
C -0.61 0.65 2.55
C -0.34 -0.22 1.31
O -2.09 0.87 0.12
C -1.63 -3.67 1.66
C -1.08 -1.53 3.14
O 1.69 -1.88 -0.68
H 3.34 1.51 -0.35
C 2.42 1.92 0.07
C -1.05 1.84 -2.68
C -0.42 -0.17 -1.28
H -1.71 2.19 -3.47
H 2.51 3.01 0.14
H -1.31 2.38 -1.78
H -1.18 0.00 4.48
C 1.40 1.50 -2.15
H -0.44 -1.26 -1.26
H 2.42 1.49 -2.50
H -1.56 1.16 2.41
C -1.57 -2.69 3.72
C 2.13 -0.70 -1.17
N -1.16 -2.61 0.99
H -2.29 0.12 -2.28
C 1.03 0.30 -1.33
H 0.18 1.37 2.72
H -1.86 -4.55 1.07
H -0.93 -0.20 -3.36
C -0.90 -1.56 1.75

Structure: C[N@@]1[C@@H]2CCC[C@H](C(=O)[C@H]3CNc4cncnc43)[C@@]21C(=O)O

40
C15H18N4O3
C -0.40 2.29 -1.00
O 2.16 1.12 -0.81
N 0.52 -2.13 -1.88
C -2.48 0.98 0.20
C -0.58 1.63 1.82
H -2.60 0.56 -0.79
C 0.71 -3.16 -2.71
H -2.73 0.76 2.97
H 0.17 2.91 -0.31
C 1.49 -0.96 0.15
C -2.62 -0.20 2.47
H -2.32 2.44 -2.00
H -0.02 -3.29 -3.50
C 1.43 -2.01 -0.93
C 2.91 -1.16 0.72
O 0.76 1.47 1.97
O -1.21 2.33 2.58
H -0.61 0.11 -1.27
C -1.87 2.82 -1.08
C 2.52 -2.87 -0.79
C -2.83 2.45 0.10
C -0.21 0.82 -0.55
N 1.71 -4.04 -2.68
H 3.57 -0.43 0.25
H -1.92 -0.82 3.03
C 1.25 0.43 -0.42
H -1.82 3.91 -1.19
H -2.62 3.01 1.00
C -1.08 0.78 0.69
C 2.63 -3.90 -1.71
H 0.07 2.44 -1.98
H 3.44 -4.62 -1.69
H 4.26 -2.72 0.27
H 1.02 2.03 2.70
H 2.94 -1.05 1.80
N 3.27 -2.54 0.33
N -2.19 -0.13 1.08
H -3.86 2.63 -0.20
H -3.59 -0.71 2.47
H 0.72 -1.18 0.90

Structure: C[N@@]1[C@H]2CCC[C@@H](C(=O)[C@@H]3CNc4cncnc43)[C@@]21C(=O)O

24
C8H15N
H -0.04 -1.87 -0.94
C -1.24 0.25 0.43
C -0.19 1.29 0.27
N -0.83 0.69 -0.90
C -1.79 1.54 -1.59
H 1.69 -0.14 -1.22
H -1.94 -1.72 0.67
H 1.65 -1.40 1.55
H -0.54 2.29 0.51
C -1.01 -1.18 0.84
H -2.19 0.65 0.77
C 1.29 1.11 0.48
H 1.49 1.11 1.56
C 0.11 -1.93 0.13
H 2.23 -2.21 0.12
H -1.26 2.16 -2.32
H -2.34 2.20 -0.90
H -2.51 0.92 -2.12
H 1.79 2.00 0.08
C 1.92 -0.12 -0.16
H 3.01 -0.01 -0.07
H -0.84 -1.21 1.92
C 1.52 -1.45 0.47
H 0.03 -2.98 0.41

Structure: C[N@@]1[C@@H]2CCCCC[C@@H]21

27
C8H14N2O3
H 1.04 -0.64 -2.40
H -0.39 1.49 -2.77
H -1.84 1.45 -1.77
C 0.67 -0.06 1.83
H -1.36 -1.34 -0.64
C 1.04 -0.23 -1.39
H -0.29 1.18 3.32
C -1.00 0.86 -2.13
C -0.55 0.44 2.58
H 1.18 0.80 1.39
H -2.66 0.70 0.12
O 2.74 1.17 -0.50
N 2.09 0.88 -1.49
C -0.88 -0.51 -0.09
H -0.01 -2.00 1.21
H 1.37 -0.53 2.53
O 2.16 1.45 -2.57
C -1.96 0.15 0.75
O -1.46 1.07 1.69
H 1.29 -2.25 -0.76
H -2.52 -0.64 1.26
H -1.40 0.03 -2.74
C 0.27 -1.06 0.75
H 2.37 -1.13 0.08
H -1.06 -0.40 3.09
C 1.36 -1.26 -0.31
N -0.20 0.39 -1.02

Structure: CN1[C@@H]2COCC[C@@H]2C[C@@H]1[N+](=O)[O-]

27
C8H14N2O3
N 1.68 -1.40 -1.94
H -0.80 -2.51 -0.23
H -1.28 2.50 -0.02
C 2.32 0.67 0.01
O -0.76 1.66 1.79
C -1.22 -0.36 -0.25
H 2.29 1.48 0.74
H -0.83 -0.99 1.76
C -1.63 -0.51 1.21
H -2.52 -1.15 1.28
H -0.70 -1.77 -1.83
O 1.52 -0.47 -2.72
C 0.99 -1.30 -0.56
H 1.55 -2.03 0.02
O 2.34 -2.40 -2.17
H 2.59 1.08 -0.97
H -2.14 0.72 2.91
H 0.42 2.63 0.47
C -0.44 1.96 0.45
C -0.50 -1.61 -0.77
C -0.16 0.73 -0.40
C -1.91 0.83 1.86
N 1.04 -0.00 -0.01
H 3.09 -0.03 0.32
H -0.09 1.06 -1.45
H -2.10 -0.12 -0.86
H -2.75 1.34 1.36

Structure: CN1[C@@H]2COCC[C@@H]2C[C@H]1[N+](=O)[O-]

34
C10H19N3O2
C 0.04 0.75 1.56
H -3.33 -1.98 0.75
H 2.29 2.42 4.10
H -2.29 -0.38 1.83
H -0.15 -1.31 1.00
H -0.32 1.73 1.23
H -3.23 -2.48 -1.56
H -2.16 0.15 -2.07
H -0.28 0.85 -1.13
O 1.89 1.67 3.64
H 1.73 0.69 -2.65
H -0.30 0.61 2.58
H -0.55 -2.17 -1.38
C -2.04 -0.39 0.77
C 2.16 1.83 2.33
N -2.02 -0.85 -2.04
H 1.91 -0.22 1.93
C 2.08 -0.18 -2.07
N 1.48 -0.26 -0.75
C 0.01 -0.16 -0.78
H 3.12 0.76 0.02
H 3.16 -0.09 -1.95
H -0.09 -1.12 -2.71
H 1.75 1.81 -0.34
C 2.03 0.82 0.06
O 2.79 2.77 1.92
N -2.58 -1.61 0.18
H 1.89 -1.08 -2.65
C 1.57 0.73 1.50
C -3.01 -1.47 -1.20
H -2.49 0.52 0.33
C -0.62 -1.15 -1.77
C -0.52 -0.34 0.65
H -3.93 -0.87 -1.31

Structure: CN1C[C@@H](C(=O)O)C[C@H]2CNCNC[C@@H]21